Conformers (computed, gas phase, atoms numbered as in the SMILES, hydrogens last, ±0.1 kcal/mol):

C#CN1CN[C@@H]2S[C@@H](O)[C@@H](C(C)C)[C@@H]21

| conformer | shape | ΔE (kcal/mol) |
| --- | --- | --- |
| 1 | S7-C8-O9-H21 -46°; C8-C10-C11-C12 -174° | 0.00 |
| 2 | S7-C8-O9-H21 -49°; C8-C10-C11-C12 -55° | 0.42 |
| 3 | S7-C8-O9-H21 -51°; C8-C10-C11-C12 86° | 1.05 |
| 4 | S7-C8-O9-H21 -51°; C8-C10-C11-C12 -151° | 3.48 |
| 5 | S7-C8-O9-H21 -46°; C8-C10-C11-C12 74° | 3.87 |

C#CN1CN[C@@H]2S[C@@H](O)[C@@H](C(C)C)[C@H]21

| conformer | shape | ΔE (kcal/mol) |
| --- | --- | --- |
| 1 | S7-C8-O9-H21 -60°; C8-C10-C11-C12 71° | 0.00 |
| 2 | S7-C8-O9-H21 -65°; C8-C10-C11-C12 155° | 0.57 |
| 3 | S7-C8-O9-H21 -50°; C8-C10-C11-C12 -63° | 0.92 |